## Computed reaction enthalpies from bond strengths (gas phase, 298.15 K, bond dissociation enthalpies in kJ/mol, ±2 kJ/mol)

CSCOS(C)(=O)=O + C → CCOS(C)(=O)=O + CS; broken C-S in CSCOS(C)(=O)=O 304, C-H in C 438; formed C-C in CCOS(C)(=O)=O 383, S-H in CS 360; ΔH 742 - 743 = -1 kJ/mol